**Effects of one substituent, computed (gas phase, 298.15 K, machine-learned potential, ±2 kJ/mol)**

Bond dissociation enthalpy:

substituent: molecule | product | bond dissociation enthalpy (kJ/mol)
cyanomethyl: C=CCCOCCC#N | C=CC[CH]OCCC#N + [H] | 401.7
chloromethyl: C=CCCOCCCl | C=CC[CH]OCCCl + [H] | 400.2
2-thienyl: C=CCCOCc1cccs1 | C=CC[CH]OCc1cccs1 + [H] | 399.8
H: C=CCCOC | C=CC[CH]OC + [H] | 398.2
dimethylamino: C=CCCOCN(C)C | C=CC[CH]OCN(C)C + [H] | 398.2
methylsulfinyl: C=CCCOCS(C)=O | C=CC[CH]OCS(C)=O + [H] | 401.5

substituent: molecule | product | bond dissociation enthalpy (kJ/mol)
fluoro: O=C(CBr)Nc1cccc(F)c1 | [NH]C(=O)CBr + Fc1c[c]ccc1 | 470.6
benzyl: O=C(CBr)Nc1cccc(Cc2ccccc2)c1 | [NH]C(=O)CBr + [c]1cccc(Cc2ccccc2)c1 | 471.6
aminomethyl: NCc1cccc(NC(=O)CBr)c1 | NCc1c[c]ccc1 + [NH]C(=O)CBr | 471.9
formyl: O=Cc1cccc(NC(=O)CBr)c1 | O=Cc1c[c]ccc1 + [NH]C(=O)CBr | 471.4
tert-butyl: CC(C)(C)c1cccc(NC(=O)CBr)c1 | CC(C)(C)c1c[c]ccc1 + [NH]C(=O)CBr | 471.5
vinyl: C=Cc1cccc(NC(=O)CBr)c1 | C=Cc1c[c]ccc1 + [NH]C(=O)CBr | 471.3
methoxycarbonyl: COC(=O)c1cccc(NC(=O)CBr)c1 | COC(=O)c1c[c]ccc1 + [NH]C(=O)CBr | 471.8
hydroxy: O=C(CBr)Nc1cccc(O)c1 | [NH]C(=O)CBr + Oc1c[c]ccc1 | 473.5
ethynyl: C#Cc1cccc(NC(=O)CBr)c1 | C#Cc1c[c]ccc1 + [NH]C(=O)CBr | 470.3
bromo: O=C(CBr)Nc1cccc(Br)c1 | [NH]C(=O)CBr + Brc1c[c]ccc1 | 469.2
mercapto: O=C(CBr)Nc1cccc(S)c1 | [NH]C(=O)CBr + Sc1c[c]ccc1 | 471.2
isopropyl: CC(C)c1cccc(NC(=O)CBr)c1 | CC(C)c1c[c]ccc1 + [NH]C(=O)CBr | 471.4
nitro: O=C(CBr)Nc1cccc([N+](=O)[O-])c1 | [NH]C(=O)CBr + O=[N+]([O-])c1c[c]ccc1 | 471.6
cyano: N#Cc1cccc(NC(=O)CBr)c1 | N#Cc1c[c]ccc1 + [NH]C(=O)CBr | 470.2
carbamoyl: NC(=O)c1cccc(NC(=O)CBr)c1 | NC(=O)c1c[c]ccc1 + [NH]C(=O)CBr | 473.7
hydroxymethyl: O=C(CBr)Nc1cccc(CO)c1 | [NH]C(=O)CBr + OCc1c[c]ccc1 | 470.7
ethyl: CCc1cccc(NC(=O)CBr)c1 | CCc1c[c]ccc1 + [NH]C(=O)CBr | 470.7
methoxy: COc1cccc(NC(=O)CBr)c1 | COc1c[c]ccc1 + [NH]C(=O)CBr | 472.8
trifluoromethyl: O=C(CBr)Nc1cccc(C(F)(F)F)c1 | [NH]C(=O)CBr + FC(F)(F)c1c[c]ccc1 | 471.2
amino: Nc1cccc(NC(=O)CBr)c1 | Nc1c[c]ccc1 + [NH]C(=O)CBr | 472.6

Exchange of chlorine for hydroxyl with O:

substituent: molecule | product | reaction enthalpy (kJ/mol)
trifluoromethoxy: O=[N+]([O-])C(Cl)CCOC(F)(F)F | O=[N+]([O-])C(O)CCOC(F)(F)F + Cl | -14.2
phenoxy: O=[N+]([O-])C(Cl)CCOc1ccccc1 | O=[N+]([O-])C(O)CCOc1ccccc1 + Cl | -17.5
4-(trifluoromethyl)phenyl: O=[N+]([O-])C(Cl)CCc1ccc(C(F)(F)F)cc1 | O=[N+]([O-])C(O)CCc1ccc(C(F)(F)F)cc1 + Cl | -12.0
cyano: N#CCCC(Cl)[N+](=O)[O-] | N#CCCC(O)[N+](=O)[O-] + Cl | -16.1
nitro: O=[N+]([O-])CCC(Cl)[N+](=O)[O-] | O=[N+]([O-])CCC(O)[N+](=O)[O-] + Cl | -15.9
H: CCC(Cl)[N+](=O)[O-] | CCC(O)[N+](=O)[O-] + Cl | -12.4